**Heats of reaction (calculated, gas phase, 298.15 K, machine-learned potential, ±0.7 kcal/mol)**

reaction: type | ΔH (kcal/mol)
CS(=O)Cc1ccc(N)cc1 + methane (C) → dimethyl sulfoxide (CS(C)=O) + Cc1ccc(N)cc1: exchange of groups with methane | 4.9
CS(=O)Cc1ccc(N)cc1 + chlorine (ClCl) → CS(=O)Cc1ccc(N)c(Cl)c1 + hydrogen chloride (Cl): chlorination of the aromatic ring | -30.5
CS(=O)Cc1ccc([N+](=O)[O-])cc1 + chlorine (ClCl) → CS(=O)Cc1ccc([N+](=O)[O-])c(Cl)c1 + hydrogen chloride (Cl): chlorination of the aromatic ring | -22.2
CS(=O)Cc1ccc([N+](=O)[O-])cc1 + 3 hydrogen ([H][H]) → CS(=O)Cc1ccc(N)cc1 + 2 water (O): reduction of the nitro group with hydrogen | -109.8
CS(=O)Cc1ccncc1 + methane (C) → dimethyl sulfoxide (CS(C)=O) + Cc1ccncc1: exchange of groups with methane | 3.1
CS(=O)Cc1ccncc1 + nitric acid (O[N+](=O)[O-]) → CS(=O)Cc1ccnc([N+](=O)[O-])c1 + water (O): nitration of the aromatic ring with nitric acid | -28.9
dimethyl sulfoxide (CS(C)=O) + chlorine (ClCl) → CS(=O)CCl + hydrogen chloride (Cl): chlorination of a saturated carbon | -25.2
Cc1ccc(CS(C)=O)cc1 + chlorine (ClCl) → Cc1ccc(CS(=O)CCl)cc1 + hydrogen chloride (Cl): chlorination of a saturated carbon | -26.2
Cc1ccc(CS(C)=O)cc1 + chlorine (ClCl) → Cc1ccc(CS(C)=O)c(Cl)c1 + hydrogen chloride (Cl): chlorination of the aromatic ring | -30.3
BrCSCCc1ccccc1 + chlorine (ClCl) → ClC(CSCBr)c1ccccc1 + hydrogen chloride (Cl): chlorination of a saturated carbon | -28.4
BrCSCCc1ccccc1 + chlorine (ClCl) → Clc1cccc(CCSCBr)c1 + hydrogen chloride (Cl): chlorination of the aromatic ring | -29.4
BrCSCc1ccccc1 + hydrogen peroxide (OO) → O=S(CBr)Cc1ccccc1 + water (O): oxidation of the sulfur atom with hydrogen peroxide | -50.4
BrCSCc1ccccc1 + nitric acid (O[N+](=O)[O-]) → O=[N+]([O-])c1ccccc1CSCBr + water (O): nitration of the aromatic ring with nitric acid | -27.7
C#CCCSCBr + ammonia (N) → C#CCCSCN + hydrogen bromide (Br): exchange of bromine for amino | 2.7
C#CCCSCBr + hydrogen chloride (Cl) → C#CCCSCCl + hydrogen bromide (Br): exchange of bromine for chlorine | 2.5